Computed positions (Å) and forces (eV/Å, ±0.009), distorted molecules. Atoms in the order of the SMILES, hydrogens last

CC(C)CCC[SiH3]

Energy above the relaxed shape: 0.359 eV

atom x y z Fx Fy Fz
C1 -0.844 1.350 -1.802 -0.001 -0.006 0.002
C2 -1.437 0.857 -0.487 -0.001 0.035 0.006
C3 -2.910 0.512 -0.672 0.011 0.002 -0.003
C4 -0.681 -0.347 0.069 -0.012 -0.132 -0.091
C5 0.777 -0.084 0.422 -0.266 -4.581 -3.696
C6 1.448 -1.295 1.073 0.004 -0.089 -0.067
Si7 3.238 -0.996 1.521 0.003 -0.015 -0.005
H8 -1.425 2.182 -2.201 0.002 -0.001 0.002
H9 -0.854 0.550 -2.545 0.000 0.001 0.001
H10 0.185 1.689 -1.687 -0.002 -0.001 -0.004
H11 -1.365 1.667 0.247 -0.004 -0.001 -0.006
H12 -3.360 0.178 0.263 0.000 0.003 -0.002
H13 -3.020 -0.292 -1.403 -0.003 -0.006 0.001
H14 -3.475 1.370 -1.035 -0.001 0.001 0.006
H15 -1.196 -0.701 0.967 -0.004 0.001 0.003
H16 -0.735 -1.166 -0.658 -0.025 0.014 0.014
H17 0.825 0.671 1.018 0.288 4.856 3.878
H18 1.333 0.198 -0.475 -0.008 -0.088 -0.069
H19 1.393 -2.155 0.400 0.013 -0.008 0.019
H20 0.901 -1.581 1.975 -0.001 0.002 0.010
H21 4.016 -0.657 0.310 0.003 0.001 0.002
H22 3.342 0.136 2.467 0.005 0.006 0.002
H23 3.840 -2.190 2.149 -0.002 0.005 0.000

CC(C)(C)c1ccn[nH]1

Energy above the relaxed shape: 2.516 eV

atom x y z Fx Fy Fz
C1 0.685 0.182 1.753 -1.935 0.968 0.248
C2 0.646 -0.066 0.265 0.980 -0.142 -3.045
C3 1.301 -1.505 -0.114 -1.140 2.899 0.723
C4 1.527 1.013 -0.504 -0.528 0.475 2.060
C5 -0.755 0.076 -0.347 1.139 0.636 10.876
C6 -1.953 0.307 0.416 1.478 -0.389 -6.544
C7 -2.843 0.254 -0.696 -8.505 1.845 7.181
N8 -2.388 -0.005 -1.822 -0.865 -0.679 -2.954
N9 -1.173 -0.165 -1.462 6.869 -2.588 -13.042
H10 0.049 -0.569 2.289 0.769 0.631 -0.287
H11 1.704 0.170 2.065 0.700 -0.324 0.467
H12 0.294 1.226 2.014 0.363 -1.405 -0.422
H13 0.751 -2.251 0.392 -0.508 -0.991 0.482
H14 2.310 -1.451 0.262 0.422 -0.305 -0.307
H15 1.192 -1.615 -1.179 0.442 -0.289 -0.338
H16 1.546 0.867 -1.566 -0.060 -0.098 -0.519
H17 1.173 2.041 -0.252 -0.128 -0.704 -0.445
H18 2.540 1.018 -0.112 0.282 -0.361 -0.119
H19 -2.086 0.358 1.396 -0.670 0.505 3.775
H20 -4.001 0.350 -0.559 2.263 0.000 -0.381
H21 -0.519 -0.319 -2.336 -1.371 0.313 2.590